# Conformers (calculated, isolated molecules, atoms numbered as in the SMILES, hydrogens last, ±0.4 kJ/mol)

## C=C(CC#N)CO/C=C/P(C)C

conformer: shape | relative energy (kJ/mol)
1: C1-C2-C3-C4 -113°; C1-C2-C6-O7 13°; C2-C6-O7-C8 80°; C6-O7-C8-C9 -4°; C8-C9-P10-C11 -131° | 0.00
2: C1-C2-C3-C4 -1°; C1-C2-C6-O7 0°; C2-C6-O7-C8 179°; C6-O7-C8-C9 0°; C8-C9-P10-C11 -131° | 1.62
3: C1-C2-C3-C4 122°; C1-C2-C6-O7 127°; C2-C6-O7-C8 -69°; C6-O7-C8-C9 169°; C8-C9-P10-C11 -128° | 4.00
4: C1-C2-C3-C4 -124°; C1-C2-C6-O7 -128°; C2-C6-O7-C8 -168°; C6-O7-C8-C9 -172°; C8-C9-P10-C11 -132° | 5.94
5: C1-C2-C3-C4 -121°; C1-C2-C6-O7 -126°; C2-C6-O7-C8 -171°; C6-O7-C8-C9 -173°; C8-C9-P10-C11 -131° | 5.98

## C=C(CC#N)CO/C=C\P(C)C

1: C1-C2-C3-C4 0°; C1-C2-C6-O7 131°; C2-C6-O7-C8 -67°; C6-O7-C8-C9 147°; C8-C9-P10-C11 74° | 0.00
2: C1-C2-C3-C4 -123°; C1-C2-C6-O7 -128°; C2-C6-O7-C8 69°; C6-O7-C8-C9 -146°; C8-C9-P10-C11 -173° | 1.77
3: C1-C2-C3-C4 0°; C1-C2-C6-O7 -127°; C2-C6-O7-C8 -175°; C6-O7-C8-C9 155°; C8-C9-P10-C11 73° | 6.35
4: C1-C2-C3-C4 -125°; C1-C2-C6-O7 -7°; C2-C6-O7-C8 -80°; C6-O7-C8-C9 4°; C8-C9-P10-C11 123° | 6.67

## C=C(CC#N)CO/C=C/c1ccc(C#N)cc1

1: C1-C2-C3-C4 -2°; C1-C2-C6-O7 -126°; C2-C6-O7-C8 -177°; C6-O7-C8-C9 -2°; C8-C9-C10-C11 -22° | 0.00
2: C1-C2-C3-C4 -123°; C1-C2-C6-O7 -126°; C2-C6-O7-C8 -178°; C6-O7-C8-C9 1°; C8-C9-C10-C11 -160° | 0.62
3: C1-C2-C3-C4 113°; C1-C2-C6-O7 -16°; C2-C6-O7-C8 -78°; C6-O7-C8-C9 2°; C8-C9-C10-C11 171° | 1.47
4: C1-C2-C3-C4 -122°; C1-C2-C6-O7 -141°; C2-C6-O7-C8 74°; C6-O7-C8-C9 -1°; C8-C9-C10-C11 159° | 3.11
5: C1-C2-C3-C4 -1°; C1-C2-C6-O7 -127°; C2-C6-O7-C8 69°; C6-O7-C8-C9 -176°; C8-C9-C10-C11 164° | 3.55

## C=C(CC#N)CO/C=C\c1ccc(C#N)cc1

1: C1-C2-C3-C4 -130°; C1-C2-C6-O7 -133°; C2-C6-O7-C8 69°; C6-O7-C8-C9 -149°; C8-C9-C10-C11 171° | 0.00
2: C1-C2-C3-C4 -124°; C1-C2-C6-O7 -123°; C2-C6-O7-C8 -101°; C6-O7-C8-C9 164°; C8-C9-C10-C11 -175° | 2.54
3: C1-C2-C3-C4 -126°; C1-C2-C6-O7 -126°; C2-C6-O7-C8 -157°; C6-O7-C8-C9 -174°; C8-C9-C10-C11 -176° | 3.56
4: C1-C2-C3-C4 0°; C1-C2-C6-O7 -125°; C2-C6-O7-C8 -170°; C6-O7-C8-C9 -177°; C8-C9-C10-C11 -175° | 3.91
5: C1-C2-C3-C4 -1°; C1-C2-C6-O7 123°; C2-C6-O7-C8 171°; C6-O7-C8-C9 171°; C8-C9-C10-C11 178° | 4.03

## C=C(CC#N)CO/C=C\c1ccc(C)cc1

1: C1-C2-C3-C4 -128°; C1-C2-C6-O7 -135°; C2-C6-O7-C8 68°; C6-O7-C8-C9 -146°; C8-C9-C10-C11 174° | 0.00
2: C1-C2-C3-C4 -2°; C1-C2-C6-O7 -127°; C2-C6-O7-C8 -170°; C6-O7-C8-C9 -178°; C8-C9-C10-C11 -174° | 4.48
3: C1-C2-C3-C4 -1°; C1-C2-C6-O7 -125°; C2-C6-O7-C8 -175°; C6-O7-C8-C9 173°; C8-C9-C10-C11 -171° | 4.55
4: C1-C2-C3-C4 -2°; C1-C2-C6-O7 -126°; C2-C6-O7-C8 -167°; C6-O7-C8-C9 -173°; C8-C9-C10-C11 5° | 4.65
5: C1-C2-C3-C4 -122°; C1-C2-C6-O7 -125°; C2-C6-O7-C8 -167°; C6-O7-C8-C9 -175°; C8-C9-C10-C11 3° | 5.85

## C=C(CC#N)CO/C=C/c1ccc([N+](=O)[O-])cc1

1: C1-C2-C3-C4 0°; C1-C2-C6-O7 126°; C2-C6-O7-C8 180°; C6-O7-C8-C9 -1°; C8-C9-C10-C11 -22° | 0.00
2: C1-C2-C3-C4 -124°; C1-C2-C6-O7 -127°; C2-C6-O7-C8 -178°; C6-O7-C8-C9 0°; C8-C9-C10-C11 -159° | 0.55
3: C1-C2-C3-C4 111°; C1-C2-C6-O7 -16°; C2-C6-O7-C8 -79°; C6-O7-C8-C9 2°; C8-C9-C10-C11 -1° | 1.18
4: C1-C2-C3-C4 -126°; C1-C2-C6-O7 -125°; C2-C6-O7-C8 -97°; C6-O7-C8-C9 167°; C8-C9-C10-C11 21° | 3.05
5: C1-C2-C3-C4 -121°; C1-C2-C6-O7 -140°; C2-C6-O7-C8 72°; C6-O7-C8-C9 1°; C8-C9-C10-C11 -160° | 3.51